# Calculated electron affinities of radicals (gas phase, 298.15 K, ±1.7 kJ/mol)

| radical | anion | electron affinity (kJ/mol) |
| --- | --- | --- |
| [CH2]C(=O)C=S | [CH2-]C(=O)C=S | 234 |